Reaction enthalpies from bond strengths (computed, isolated molecules, 298.15 K, bond dissociation enthalpies in kJ/mol, ±2 kJ/mol)

CC1NC(=O)C1Cl + CCl -> CC + O=C1NC(Cl)C1Cl; broken C-C in CC1NC(=O)C1Cl 377.2, C-Cl in CCl 349.7; formed C-C in CC 376.5, C-Cl in O=C1NC(Cl)C1Cl 347.7; ΔH 726.9 - 724.2 = 2.7 kJ/mol

O=CCCC(=O)CO + ClCl -> O=C(Cl)CO + O=CCCCl; broken C-C in O=CCCC(=O)CO 368.4, Cl-Cl in ClCl 242.0; formed C-Cl in O=C(Cl)CO 354.9, C-Cl in O=CCCCl 351.0; ΔH 610.4 - 705.9 = -95.5 kJ/mol

C=CCC(C)CCO + [H][H] -> C=CCC(C)C + CO; broken C-C in C=CCC(C)CCO 360.3, H-H in [H][H] 435.4; formed C-H in C=CCC(C)C 425.8, C-H in CO 401.6; ΔH 795.7 - 827.4 = -31.7 kJ/mol

NC(O)CC1CO1 + S -> NS + OCCC1CO1; broken N-C in NC(O)CC1CO1 363.6, S-H in S 380.5; formed N-S in NS 278.6, C-H in OCCC1CO1 388.6; ΔH 744.1 - 667.2 = 76.9 kJ/mol

C#Cc1ccc(N)nn1 + BrBr -> C#Cc1ccc(Br)nn1 + NBr; broken C-N in C#Cc1ccc(N)nn1 448.3, Br-Br in BrBr 192.5; formed C-Br in C#Cc1ccc(Br)nn1 325.3, N-Br in NBr 217.8; ΔH 640.8 - 543.1 = 97.7 kJ/mol